# Reaction energies (computed, gas phase, 298.15 K, from a machine-learned potential, ±2 kJ/mol)

| reaction | type | ΔH (kJ/mol) | Gibbs energy of reaction (kJ/mol) | log10 K |
| --- | --- | --- | --- | --- |
| C#CCC(Br)CC + ClCl -> C#CC(Cl)C(Br)CC + Cl | chlorination of a saturated carbon | -102.6 | -99.8 | 17.5 |
| C#CCC(Br)CC + [H][H] -> C=CCC(Br)CC | hydrogenation of the C#C bond to C=C | -168.1 | -131.4 | 23.0 |
| C#CCC(Br)CC + C -> C#CCC + CCCBr | exchange of groups with methane | 21.2 | 12.2 | -2.1 |
| C#CCC(Br)CC -> C#CCC=CC + Br | loss of hydrogen bromide | 73.3 | 27.9 | -4.9 |